A distorted molecule: calculated positions (Å) and forces (kcal/mol/Å, ±0.2); atoms in the order of the SMILES, hydrogens last

C#CCCC(=O)/N=C/c1ccc(F)cc1

Energy above the relaxed shape: 8.4 kcal/mol

atom  x (Å)   y (Å)   z (Å)   Fx (kcal/mol/Å)  Fy (kcal/mol/Å)  Fz (kcal/mol/Å)
C1    -3.178  1.811   0.716   48.0             24.3             -13.6
C2    -2.118  2.383   0.485   -47.9            -24.7            19.8
C3    -0.853  3.050   0.244   -2.7             15.2             -4.7
C4    -0.544  3.067   -1.233  33.7             -19.8            -12.3
C5    -0.436  1.677   -1.822  5.3              -16.3            4.5
O6    -0.920  1.330   -2.872  -3.3             7.8              -3.2
N7    0.355   0.784   -1.056  -6.8             -8.1             13.3
C8    -0.158  -0.367  -0.775  3.4              26.1             -26.2
C9    0.557   -1.388  -0.064  5.4              -13.8            19.7
C10   1.850   -1.159  0.461   -15.8            30.7             -25.0
C11   2.515   -2.117  1.140   5.1              -41.0            27.2
C12   1.875   -3.367  1.374   -27.3            49.1             -49.0
F13   2.524   -4.319  1.945   28.3             -34.8            30.0
C14   0.614   -3.636  0.862   -11.3            23.0             -3.1
C15   -0.082  -2.604  0.161   72.2             -10.6            31.4
H16   -4.090  1.302   0.854   -7.4             -3.3             2.1
H17   -0.886  4.086   0.575   -4.3             0.9              4.9
H18   -0.058  2.577   0.795   6.3              -7.3             3.7
H19   -1.264  3.550   -1.829  -25.1            18.0             -9.7
H20   0.414   3.570   -1.432  -3.3             -3.5             4.9
H21   -1.137  -0.647  -1.167  -3.5             3.8              3.3
H22   2.281   -0.176  0.248   -0.3             -9.8             4.8
H23   3.506   -1.986  1.556   -1.0             3.0              -3.1
H24   0.164   -4.601  1.047   0.0              0.3              -1.7
H25   -1.028  -2.771  -0.200  -47.6            -9.0             -18.0